## Bond dissociation enthalpies (calculated, gas phase, 298.15 K, some bonds left out, from a machine-learned potential, ±0.019 eV)

### NC(=O)C1CC1=O

{"bond": "N-H", "radicals_formed": "[NH]C(=O)C1CC1=O + hydrogen atom, [H]", "bond_dissociation_enthalpy_ev": 4.880}
{"bond": "C-N", "radicals_formed": "amino radical, [NH2] + O=[C]C1CC1=O", "bond_dissociation_enthalpy_ev": 4.304}

### NC1CC1=O

{"bond": "N-H", "radicals_formed": "[NH]C1CC1=O + hydrogen atom, [H]", "bond_dissociation_enthalpy_ev": 4.094}
{"bond": "C-H", "radicals_formed": "N[C]1CC1=O + hydrogen atom, [H]", "bond_dissociation_enthalpy_ev": 3.707}

### NCC1CC1=O

{"bond": "N-H", "radicals_formed": "[NH]CC1CC1=O + hydrogen atom, [H]", "bond_dissociation_enthalpy_ev": 4.356}
{"bond": "C-H", "radicals_formed": "NC[C]1CC1=O + hydrogen atom, [H]", "bond_dissociation_enthalpy_ev": 4.214}
{"bond": "C-H", "radicals_formed": "N[CH]C1CC1=O + hydrogen atom, [H]", "bond_dissociation_enthalpy_ev": 3.885}
{"bond": "C-N", "radicals_formed": "amino radical, [NH2] + [CH2]C1CC1=O", "bond_dissociation_enthalpy_ev": 3.598}

### O=C(O)CC1CC1=O

{"bond": "O-H", "radicals_formed": "[O]C(=O)CC1CC1=O + hydrogen atom, [H]", "bond_dissociation_enthalpy_ev": 4.778}
{"bond": "C-O", "radicals_formed": "O=[C]CC1CC1=O + hydroxyl radical, [OH]", "bond_dissociation_enthalpy_ev": 4.743}
{"bond": "C-H", "radicals_formed": "O=C(O)[CH]C1CC1=O + hydrogen atom, [H]", "bond_dissociation_enthalpy_ev": 3.929}
{"bond": "C-C", "radicals_formed": "O=[C]O + [CH2]C1CC1=O", "bond_dissociation_enthalpy_ev": 3.862}

### O=C1CC1B(O)O

{"bond": "B-O", "radicals_formed": "O=C1CC1[B]O + hydroxyl radical, [OH]", "bond_dissociation_enthalpy_ev": 6.446}
{"bond": "O-H", "radicals_formed": "[O]B(O)C1CC1=O + hydrogen atom, [H]", "bond_dissociation_enthalpy_ev": 4.966}